**Electron affinities of radicals (computed, isolated molecules, 298.15 K, ±2 kJ/mol)**

{"radical": "[NH]Cc1ccc(C(N)=O)nn1", "anion": "[NH-]Cc1ccc(C(N)=O)nn1", "electron_affinity_kj_per_mol": 147}
{"radical": "[NH]C(=O)c1ccc(CN)nn1", "anion": "[NH-]C(=O)c1ccc(CN)nn1", "electron_affinity_kj_per_mol": 307}
{"radical": "NC(=O)c1ccc([O])nn1", "anion": "NC(=O)c1ccc([O-])nn1", "electron_affinity_kj_per_mol": 343}
{"radical": "NCc1ccc(C([O])=O)nn1", "anion": "NCc1ccc(C(=O)[O-])nn1", "electron_affinity_kj_per_mol": 369}